**Computed bond dissociation enthalpies (gas phase, 298.15 K, ±0.02 eV)**

S=C(Cc1ccc(Cl)cc1)C1CCC1:

bond: radicals formed | bond dissociation enthalpy (eV)
C-H: S=C(Cc1c[c]c(Cl)cc1)C1CCC1 + [H] (hydrogen atom) | 4.960
C-H: S=C(Cc1[c]cc(Cl)cc1)C1CCC1 + [H] (hydrogen atom) | 4.893
C-H: S=C(Cc1ccc(Cl)cc1)C1[CH]CC1 + [H] (hydrogen atom) | 4.374
C-H: S=C(Cc1ccc(Cl)cc1)C1C[CH]C1 + [H] (hydrogen atom) | 4.356
C-Cl: S=C(Cc1cc[c]cc1)C1CCC1 + [Cl] (chlorine atom) | 4.207
C-C: S=[C]Cc1ccc(Cl)cc1 + [CH]1CCC1 | 3.821
C-C: [CH2]C(=S)C1CCC1 + Clc1cc[c]cc1 | 3.763
C-H: S=C([CH]c1ccc(Cl)cc1)C1CCC1 + [H] (hydrogen atom) | 3.458
C-H: S=C(Cc1ccc(Cl)cc1)[C]1CCC1 + [H] (hydrogen atom) | 3.430
C-C: S=[C]C1CCC1 + [CH2]c1ccc(Cl)cc1 | 3.125

S=C(Cc1cccs1)Oc1ccccc1:

C-H: S=C(Cc1cc[c]s1)Oc1ccccc1 + [H] (hydrogen atom) | 5.098
C-H: S=C(Cc1[c]ccs1)Oc1ccccc1 + [H] (hydrogen atom) | 5.021
C-H: S=C(Cc1c[c]cs1)Oc1ccccc1 + [H] (hydrogen atom) | 5.009
C-H: S=C(Cc1cccs1)Oc1[c]cccc1 + [H] (hydrogen atom) | 4.979
C-H: S=C(Cc1cccs1)Oc1cc[c]cc1 + [H] (hydrogen atom) | 4.916
C-H: S=C(Cc1cccs1)Oc1c[c]ccc1 + [H] (hydrogen atom) | 4.900
C-C: [CH2]C(=S)Oc1ccccc1 + [c]1cccs1 | 4.169
C-H: S=C([CH]c1cccs1)Oc1ccccc1 + [H] (hydrogen atom) | 3.348
C-O: [O]C(=S)Cc1cccs1 + [c]1ccccc1 (phenyl radical) | 3.200
C-C: S=[C]Oc1ccccc1 + [CH2]c1cccs1 | 3.197
C-O: S=[C]Cc1cccs1 + [O]c1ccccc1 (phenoxy radical) | 3.161

S=C(Cc1cccs1)c1ccco1:

C-H: S=C(Cc1cccs1)c1[c]cco1 + [H] (hydrogen atom) | 5.220
C-H: S=C(Cc1cccs1)c1c[c]co1 + [H] (hydrogen atom) | 5.216
C-H: S=C(Cc1cccs1)c1cc[c]o1 + [H] (hydrogen atom) | 5.171
C-H: S=C(Cc1cc[c]s1)c1ccco1 + [H] (hydrogen atom) | 5.098
C-H: S=C(Cc1[c]ccs1)c1ccco1 + [H] (hydrogen atom) | 5.014
C-H: S=C(Cc1c[c]cs1)c1ccco1 + [H] (hydrogen atom) | 5.001
C-C: S=[C]Cc1cccs1 + [c]1ccco1 | 4.847
C-C: [CH2]C(=S)c1ccco1 + [c]1cccs1 | 3.938
C-H: S=C([CH]c1cccs1)c1ccco1 + [H] (hydrogen atom) | 3.375
C-C: S=[C]c1ccco1 + [CH2]c1cccs1 | 2.965

S=C(Cc1ccncc1)c1ccncc1:

C-H: S=C(Cc1[c]cncc1)c1ccncc1 + [H] (hydrogen atom) | 4.897
C-H: S=C(Cc1ccncc1)c1[c]cncc1 + [H] (hydrogen atom) | 4.838
C-H: S=C(Cc1ccncc1)c1c[c]ncc1 + [H] (hydrogen atom) | 4.670
C-H: S=C(Cc1c[c]ncc1)c1ccncc1 + [H] (hydrogen atom) | 4.650
C-C: S=[C]Cc1ccncc1 + [c]1ccncc1 | 4.264
C-C: [CH2]C(=S)c1ccncc1 + [c]1ccncc1 | 3.641
C-H: S=C([CH]c1ccncc1)c1ccncc1 + [H] (hydrogen atom) | 3.411
C-C: S=[C]c1ccncc1 + [CH2]c1ccncc1 | 3.034

S=C(Cl)CC1CCC1:

C-H: S=C(Cl)CC1[CH]CC1 + [H] (hydrogen atom) | 4.326
C-H: S=C(Cl)CC1C[CH]C1 + [H] (hydrogen atom) | 4.317
C-H: S=C(Cl)C[C]1CCC1 + [H] (hydrogen atom) | 4.212
C-C: S=[C]Cl + [CH2]C1CCC1 | 3.714
C-H: S=C(Cl)[CH]C1CCC1 + [H] (hydrogen atom) | 3.573
C-Cl: S=[C]CC1CCC1 + [Cl] (chlorine atom) | 3.444
C-C: [CH2]C(=S)Cl + [CH]1CCC1 | 3.259

S=C(S)CCc1ccccc1:

C-H: S=C(S)CCc1cc[c]cc1 + [H] (hydrogen atom) | 4.896
C-H: S=C(S)CCc1c[c]ccc1 + [H] (hydrogen atom) | 4.881
C-H: S=C(S)CCc1[c]cccc1 + [H] (hydrogen atom) | 4.872
C-C: [CH2]CC(=S)S + [c]1ccccc1 (phenyl radical) | 4.514
C-H: S=C(S)C[CH]c1ccccc1 + [H] (hydrogen atom) | 3.860
C-H: S=C(S)[CH]Cc1ccccc1 + [H] (hydrogen atom) | 3.665
C-C: S=[C]S + [CH2]Cc1ccccc1 | 3.557
S-H: [S]C(=S)CCc1ccccc1 + [H] (hydrogen atom) | 3.391
C-S: S=[C]CCc1ccccc1 + [SH] (sulfanyl radical) | 3.218
C-C: [CH2]C(=S)S + [CH2]c1ccccc1 (benzyl radical) | 2.795